Calculated positions (Å), a relaxed molecule. Atoms in the order of the SMILES, hydrogens last

## C=C(C)[C@@H]1C=C1c1cccs1

Positions:
C1 -0.302 -2.550 -0.117
C2 0.155 -1.790 0.882
C3 1.435 -2.091 1.602
C4 -0.567 -0.568 1.352
C5 -1.984 -0.286 0.942
C6 -1.080 0.440 0.356
C7 -0.629 1.412 -0.585
C8 0.671 1.797 -0.811
C9 0.784 2.785 -1.819
C10 -0.431 3.135 -2.342
S11 -1.714 2.267 -1.617
H12 0.245 -3.420 -0.452
H13 -1.227 -2.311 -0.624
H14 2.124 -1.248 1.527
H15 1.923 -2.975 1.198
H16 1.249 -2.252 2.665
H17 -0.223 -0.195 2.315
H18 -3.007 -0.594 1.050
H19 1.499 1.369 -0.267
H20 1.717 3.218 -2.144
H21 -0.634 3.858 -3.113

Bonds of each atom but hydrogen, with their lengths:
C1: C2 1.336, H12 1.081, H13 1.082
C2: C1 1.336, C3 1.499, C4 1.495
C3: C2 1.499, H14 1.091, H15 1.088, H16 1.091
C4: C2 1.495, C5 1.502, C6 1.507, H17 1.089
C5: C4 1.502, C6 1.299, H18 1.074
C6: C4 1.507, C5 1.299, C7 1.426
C7: C6 1.426, C8 1.375, S11 1.724
C8: C7 1.375, C9 1.416, H19 1.079
C9: C8 1.416, C10 1.368, H20 1.079
C10: C9 1.368, S11 1.710, H21 1.076
S11: C7 1.724, C10 1.710